Calculated positions (Å) and forces (eV/Å, ±0.009), distorted molecules. Atoms in the order of the SMILES, hydrogens last

CC(=O)CC[C@H](C#N)NC(C)=O

Energy above the relaxed shape: 0.698 eV

atom x y z Fx Fy Fz
C1 -1.773 -2.645 -1.350 -0.005 -0.015 -0.027
C2 -1.295 -1.502 -0.499 -0.024 0.024 -0.056
O3 -0.569 -1.687 0.457 0.032 -0.009 0.053
C4 -1.779 -0.129 -0.904 -0.011 -0.018 0.007
C5 -1.362 1.038 -0.018 0.130 0.033 -0.149
C6 0.113 1.469 -0.086 0.540 -0.154 -1.427
C7 0.603 1.449 -1.578 -4.470 0.830 15.781
N8 0.885 1.392 -2.603 3.809 -0.774 -13.799
N9 0.963 0.667 0.758 -0.142 0.138 -0.265
C10 2.102 1.197 1.281 0.017 -0.044 0.010
C11 2.927 0.252 2.116 0.020 0.035 0.003
O12 2.428 2.353 1.079 0.021 0.036 0.001
H13 -2.860 -2.713 -1.301 -0.007 0.003 0.003
H14 -1.330 -3.574 -1.006 -0.004 0.006 0.000
H15 -1.509 -2.467 -2.393 0.004 0.000 0.016
H16 -1.464 0.039 -1.938 -0.005 -0.004 0.013
H17 -2.871 -0.181 -0.941 0.009 -0.003 -0.004
H18 -1.961 1.900 -0.314 0.010 -0.012 0.007
H19 -1.589 0.827 1.027 0.013 0.001 0.005
H20 0.206 2.497 0.264 0.073 -0.039 -0.177
H21 0.700 -0.296 0.903 0.006 -0.007 0.002
H22 2.415 -0.682 2.327 -0.014 -0.016 0.004
H23 3.190 0.749 3.046 0.000 -0.007 -0.006
H24 3.849 0.040 1.578 -0.004 -0.001 0.006

Bond to hydrogen, length, relaxed length, force on H away from its neighbour:
C1–H13 1.090 1.090 0.007
C1–H14 1.085 1.085 -0.007
C1–H15 1.091 1.091 -0.014
C4–H16 1.094 1.094 -0.014
C4–H17 1.094 1.094 -0.009
C5–H18 1.091 1.091 -0.017
C5–H19 1.090 1.090 0.002
C6–H20 1.090 1.090 -0.087
N9–H21 1.009 1.009 0.005
C11–H22 1.086 1.086 0.021
C11–H23 1.087 1.087 -0.008
C11–H24 1.088 1.088 -0.006

N#CC/N=C/F

Energy above the relaxed shape: 0.440 eV

atom x y z Fx Fy Fz
N1 -2.303 -1.458 1.004 3.179 1.603 -0.738
C2 -1.242 -0.949 0.820 -5.368 -2.735 1.322
C3 0.030 -0.372 0.754 1.411 2.387 -1.884
N4 0.453 -0.383 -0.694 0.420 2.419 0.386
C5 0.638 0.804 -1.195 -0.013 -5.769 0.454
F6 1.075 0.810 -2.427 0.045 0.805 -0.589
H7 -0.023 0.673 1.126 -0.007 -0.509 0.030
H8 0.728 -0.899 1.365 0.565 -0.510 0.197
H9 0.516 1.703 -0.718 -0.232 2.309 0.820

Bond to hydrogen, length, relaxed length, force on H away from its neighbour:
C3–H7 1.111 1.094 -0.469
C3–H8 1.067 1.089 0.734
C5–H9 1.025 1.087 2.434

ClCCO[SiH2]Br

Energy above the relaxed shape: 0.333 eV

atom x y z Fx Fy Fz
Cl1 -0.934 1.211 2.001 -0.006 0.000 -0.008
C2 0.654 1.252 1.194 0.002 0.039 -0.004
C3 0.588 0.598 -0.162 0.253 0.227 0.157
O4 0.350 -0.789 -0.012 0.789 1.013 0.341
Si5 -0.848 -1.443 -0.819 -0.368 -4.150 1.013
Br6 -0.418 -1.786 -2.920 0.116 0.208 -0.610
H7 1.354 0.728 1.838 0.001 -0.001 -0.015
H8 0.943 2.296 1.101 0.000 -0.009 0.006
H9 -0.192 1.074 -0.764 0.011 0.046 -0.003
H10 1.544 0.735 -0.668 0.018 0.027 -0.013
H11 -2.114 -0.826 -0.676 -0.809 0.855 -0.048
H12 -0.920 -2.914 -0.173 -0.006 1.744 -0.817

Bond to hydrogen, length, relaxed length, force on H away from its neighbour:
C2–H7 1.086 1.086 -0.008
C2–H8 1.087 1.087 -0.009
C3–H9 1.094 1.094 0.014
C3–H10 1.090 1.090 0.025
Si5–H11 1.416 1.468 1.091
Si5–H12 1.608 1.462 -1.923